# Isomers of C10H20N2 (calculated, gas phase, 298.15 K, machine-learned potential, ±0.9 kJ/mol)

| isomer | relative enthalpy (kJ/mol) |
| --- | --- |
| CC(C)[C@]12CCN[C@H]1CCNC2 | 0 |
| CC(C)[C@]12CCN[C@@H]1CCNC2 | 23 |